## Tautomers (calculated, gas phase, 298.15 K, ±0.02 eV)

tautomer A,tautomer B,ΔH (A to B) (eV),ΔG (A to B) (eV)
C=CC(CO)OC(=O)CCC,C=CC(CO)OC(O)=CCC,1.171,1.197
C=CC(COC)OC(=O)CCC,C=CC(COC)OC(O)=CCC,1.039,1.054
C=CC(COC)OC(=O)CCC#N,C=CC(COC)OC(O)=CCC#N,0.991,1.038
C=CC(COC)OC(C)=O,C=CC(COC)OC(=C)O,1.075,1.119
C=CC(Cc1ccccc1)OC(=O)CC(=C)C,C=CC(Cc1ccccc1)OC(O)=CC(=C)C,1.055,1.060
C=CC(Cc1ccccc1)OC(=O)CCC(=O)O,C=CC(Cc1ccccc1)OC(O)=CC=C(O)O,2.084,2.082
C=CC(Cc1ccccc1)OC(=O)CCC(=O)O,C=CC(Cc1ccccc1)OC(O)=CCC(=O)O,1.037,1.051
C=CC(Cc1ccccc1)OC(=O)CCC(=O)O,C=CC(Cc1ccccc1)OC(=O)CC=C(O)O,0.959,0.956
C=CC(Cl)OC(=O)CC,C=CC(Cl)OC(O)=CC,1.123,1.131
C=CC(Cl)OC(=O)CNC(C)=O,C=CC(Cl)OC(=O)CN=C(C)O,0.583,0.634
C=CC(Cl)OC(=O)CNC(C)=O,C=CC(Cl)OC(O)=CNC(=C)O,2.119,2.161
C=CC(Cl)OC(=O)CNC(C)=O,C=CC(Cl)OC(=O)CNC(=C)O,1.158,1.222
C=CC(Cl)OC(=O)CNC(C)=O,C=CC(Cl)OC(O)=CNC(C)=O,0.805,0.868